Enthalpies of homolysis of OCc1cc(F)nc(S)n1, calculated (isolated molecules, 298.15 K, ±2 kJ/mol)

{"bond": "C-F", "radicals_formed": "OCc1c[c]nc(S)n1 + [F]", "enthalpy_of_homolysis_kj_per_mol": 530}
{"bond": "C-H", "radicals_formed": "OCc1[c]c(F)nc(S)n1 + [H]", "enthalpy_of_homolysis_kj_per_mol": 491}
{"bond": "O-H", "radicals_formed": "[O]Cc1cc(F)nc(S)n1 + [H]", "enthalpy_of_homolysis_kj_per_mol": 444}
{"bond": "C-C", "radicals_formed": "[CH2]O + Fc1c[c]nc(S)n1", "enthalpy_of_homolysis_kj_per_mol": 413}
{"bond": "S-H", "radicals_formed": "OCc1cc(F)nc([S])n1 + [H]", "enthalpy_of_homolysis_kj_per_mol": 376}
{"bond": "C-S", "radicals_formed": "OCc1cc(F)n[c]n1 + [SH]", "enthalpy_of_homolysis_kj_per_mol": 369}
{"bond": "C-O", "radicals_formed": "[OH] + [CH2]c1cc(F)nc(S)n1", "enthalpy_of_homolysis_kj_per_mol": 355}
{"bond": "C-H", "radicals_formed": "O[CH]c1cc(F)nc(S)n1 + [H]", "enthalpy_of_homolysis_kj_per_mol": 330}